Conformers of C[C@@]1(C[C@@H](Cn2ccnn2)S(N)(=O)=O)CS1 (calculated, isolated molecules, atoms numbered as in the SMILES, hydrogens last, from a machine-learned potential, ±0.4 kJ/mol):

conformer: shape | relative energy (kJ/mol)
1: C1-C2-C3-C4 -52°; C2-C3-C4-C5 168°; C3-C4-C5-N6 63°; C4-C5-N6-C7 99°; C3-C4-S11-N12 -44° | 0.00
2: C1-C2-C3-C4 54°; C2-C3-C4-C5 61°; C3-C4-C5-N6 -179°; C4-C5-N6-C7 -106°; C3-C4-S11-N12 158° | 4.67
3: C1-C2-C3-C4 -64°; C2-C3-C4-C5 86°; C3-C4-C5-N6 50°; C4-C5-N6-C7 85°; C3-C4-S11-N12 69° | 6.79
4: C1-C2-C3-C4 54°; C2-C3-C4-C5 62°; C3-C4-C5-N6 -170°; C4-C5-N6-C7 73°; C3-C4-S11-N12 170° | 8.79
5: C1-C2-C3-C4 55°; C2-C3-C4-C5 86°; C3-C4-C5-N6 -69°; C4-C5-N6-C7 139°; C3-C4-S11-N12 62° | 9.29